# Calculated isomers (gas phase, 298.15 K, from a machine-learned potential, ±0.008 eV)

## C8H10OS

isomer: ΔH relative to the lowest isomer listed (eV)
OCC/C=C\c1cccs1: 0.084
OCC/C=C/c1cccs1: 0.000

## C4H8BrNO

NC[C@H](Br)[C@@H]1CO1: 0.054
NC[C@H](Br)[C@H]1CO1: 0.000